# Isomers (calculated, gas phase, 298.15 K, from a machine-learned potential, ±1.1 kJ/mol)

## C9H14O

| isomer | ΔH relative to the lowest isomer listed (kJ/mol) |
| --- | --- |
| CCC1=CCC[C@@H]1[C@@H]1CO1 | 1 |
| CCC1=CCC[C@@H]1[C@H]1CO1 | 0 |

## C14H23ClN2O3S

| isomer | ΔH relative to the lowest isomer listed (kJ/mol) |
| --- | --- |
| CS(=O)(=O)[C@@H]1C[C@H]2CCN[C@@H]2[C@@H]1C(=O)N[C@@H]1CCC[C@@H]1Cl | 59 |
| CS(=O)(=O)[C@@H]1C[C@@H]2CCN[C@H]2[C@@H]1C(=O)N[C@H]1CCC[C@H]1Cl | 48 |
| CS(=O)(=O)[C@@H]1C[C@@H]2CCN[C@H]2[C@H]1C(=O)N[C@H]1CCC[C@H]1Cl | 22 |
| CS(=O)(=O)[C@@H]1C[C@@H]2CCN[C@@H]2[C@H]1C(=O)N[C@H]1CCC[C@@H]1Cl | 0 |